Conformers, calculated (isolated molecules, atoms numbered as in the SMILES, hydrogens last, ±0.4 kJ/mol)

C[Si](C)(C/C=N/O)c1nnns1:

| conformer | shape | relative energy (kJ/mol) |
| --- | --- | --- |
| 1 | C1-Si2-C4-C5 52°; Si2-C4-C5-N6 103°; C5-N6-O7-H22 -178°; C1-Si2-C8-N9 76° | 0.00 |
| 2 | C1-Si2-C4-C5 60°; Si2-C4-C5-N6 -2°; C5-N6-O7-H22 -178°; C1-Si2-C8-N9 158° | 0.48 |
| 3 | C1-Si2-C4-C5 65°; Si2-C4-C5-N6 0°; C5-N6-O7-H22 -180°; C1-Si2-C8-N9 120° | 0.60 |
| 4 | C1-Si2-C4-C5 173°; Si2-C4-C5-N6 99°; C5-N6-O7-H22 -177°; C1-Si2-C8-N9 -65° | 0.78 |
| 5 | C1-Si2-C4-C5 -55°; Si2-C4-C5-N6 101°; C5-N6-O7-H22 -178°; C1-Si2-C8-N9 131° | 1.00 |

C[Si](C)(C/C=N/c1cc2nnoc2cn1)c1nnccc1Cl:

| conformer | shape | relative energy (kJ/mol) |
| --- | --- | --- |
| 1 | C1-Si2-C4-C5 174°; Si2-C4-C5-N6 -87°; C5-N6-C7-C8 -161°; C1-Si2-C16-N17 124° | 0.00 |
| 2 | C1-Si2-C4-C5 -178°; Si2-C4-C5-N6 88°; C5-N6-C7-C8 159°; C1-Si2-C16-N17 -116° | 0.14 |
| 3 | C1-Si2-C4-C5 66°; Si2-C4-C5-N6 90°; C5-N6-C7-C8 170°; C1-Si2-C16-N17 -2° | 0.22 |
| 4 | C1-Si2-C4-C5 79°; Si2-C4-C5-N6 -89°; C5-N6-C7-C8 159°; C1-Si2-C16-N17 7° | 1.82 |
| 5 | C1-Si2-C4-C5 172°; Si2-C4-C5-N6 94°; C5-N6-C7-C8 168°; C1-Si2-C16-N17 -21° | 2.46 |

C[Si](C)(C/C=N\c1cc2nnoc2cn1)c1nnccc1Cl:

| conformer | shape | relative energy (kJ/mol) |
| --- | --- | --- |
| 1 | C1-Si2-C4-C5 162°; Si2-C4-C5-N6 87°; C5-N6-C7-C8 -130°; C1-Si2-C16-N17 -126° | 0.00 |
| 2 | C1-Si2-C4-C5 170°; Si2-C4-C5-N6 92°; C5-N6-C7-C8 -128°; C1-Si2-C16-N17 57° | 4.38 |
| 3 | C1-Si2-C4-C5 139°; Si2-C4-C5-N6 -70°; C5-N6-C7-C8 150°; C1-Si2-C16-N17 -10° | 7.59 |
| 4 | C1-Si2-C4-C5 68°; Si2-C4-C5-N6 110°; C5-N6-C7-C8 129°; C1-Si2-C16-N17 143° | 7.90 |
| 5 | C1-Si2-C4-C5 -163°; Si2-C4-C5-N6 108°; C5-N6-C7-C8 132°; C1-Si2-C16-N17 -124° | 8.75 |

C[Si](C)(C/C=N\c1ccccc1)c1cc[nH]c1/C=N/c1ncno1:

| conformer | shape | relative energy (kJ/mol) |
| --- | --- | --- |
| 1 | C1-Si2-C4-C5 53°; Si2-C4-C5-N6 101°; C5-N6-C7-C8 64°; C1-Si2-C13-C14 1°; N16-C17-C18-N19 1° | 0.00 |
| 2 | C1-Si2-C4-C5 54°; Si2-C4-C5-N6 101°; C5-N6-C7-C8 -121°; C1-Si2-C13-C14 1°; N16-C17-C18-N19 2° | 6.08 |
| 3 | C1-Si2-C4-C5 -42°; Si2-C4-C5-N6 101°; C5-N6-C7-C8 73°; C1-Si2-C13-C14 134°; N16-C17-C18-N19 4° | 9.43 |
| 4 | C1-Si2-C4-C5 -58°; Si2-C4-C5-N6 106°; C5-N6-C7-C8 76°; C1-Si2-C13-C14 4°; N16-C17-C18-N19 0° | 13.45 |
| 5 | C1-Si2-C4-C5 -62°; Si2-C4-C5-N6 103°; C5-N6-C7-C8 72°; C1-Si2-C13-C14 40°; N16-C17-C18-N19 1° | 14.57 |

C[Si](C)(C/C=N\c1ccccc1)c1cc[nH]c1/C=N\c1ncno1:

| conformer | shape | relative energy (kJ/mol) |
| --- | --- | --- |
| 1 | C1-Si2-C4-C5 -47°; Si2-C4-C5-N6 -98°; C5-N6-C7-C8 118°; C1-Si2-C13-C14 4°; N16-C17-C18-N19 8°; hydrogen bond N16-H···N21 1.83 Å | 0.00 |
| 2 | C1-Si2-C4-C5 -63°; Si2-C4-C5-N6 101°; C5-N6-C7-C8 -115°; C1-Si2-C13-C14 -4°; N16-C17-C18-N19 0°; hydrogen bond N16-H···N21 1.82 Å | 15.64 |
| 3 | C1-Si2-C4-C5 -38°; Si2-C4-C5-N6 99°; C5-N6-C7-C8 74°; C1-Si2-C13-C14 121°; N16-C17-C18-N19 -14° | 29.43 |

C[Si](C)(CC=O)[C@@H](N)c1nnon1:

| conformer | shape | relative energy (kJ/mol) |
| --- | --- | --- |
| 1 | C1-Si2-C4-C5 -42°; Si2-C4-C5-O6 -89°; C1-Si2-C7-N8 62°; Si2-C7-N8-H24 -178°; Si2-C7-C9-N10 -69°; hydrogen bond N8-H···O6 2.19 Å | 0.00 |
| 2 | C1-Si2-C4-C5 177°; Si2-C4-C5-O6 -82°; C1-Si2-C7-N8 -180°; Si2-C7-N8-H24 -176°; Si2-C7-C9-N10 -77° | 1.13 |
| 3 | C1-Si2-C4-C5 -70°; Si2-C4-C5-O6 84°; C1-Si2-C7-N8 170°; Si2-C7-N8-H24 -175°; Si2-C7-C9-N10 -82° | 2.16 |
| 4 | C1-Si2-C4-C5 73°; Si2-C4-C5-O6 -31°; C1-Si2-C7-N8 62°; Si2-C7-N8-H24 72°; Si2-C7-C9-N10 65° | 3.38 |
| 5 | C1-Si2-C4-C5 58°; Si2-C4-C5-O6 88°; C1-Si2-C7-N8 67°; Si2-C7-N8-H24 -170°; Si2-C7-C9-N10 -73° | 4.02 |